Enthalpies of isomers, computed (gas phase, 298.15 K, from a machine-learned potential, ±1 kJ/mol):

**C3H7NO2**

{"isomer": "NC(=O)CCO", "delta_h_relative_to_the_lowest_isomer_listed_kj_per_mol": 7}
{"isomer": "N[C@@H]1COCO1", "delta_h_relative_to_the_lowest_isomer_listed_kj_per_mol": 121}
{"isomer": "CC(C)ON=O", "delta_h_relative_to_the_lowest_isomer_listed_kj_per_mol": 290}
{"isomer": "NC1COOC1", "delta_h_relative_to_the_lowest_isomer_listed_kj_per_mol": 350}
{"isomer": "N=C(O)CCO", "delta_h_relative_to_the_lowest_isomer_listed_kj_per_mol": 64}
{"isomer": "N[C@@H](C=O)CO", "delta_h_relative_to_the_lowest_isomer_listed_kj_per_mol": 103}
{"isomer": "C[C@@H](O)C(N)=O", "delta_h_relative_to_the_lowest_isomer_listed_kj_per_mol": 0}
{"isomer": "N[C@@H]1O[C@H]1CO", "delta_h_relative_to_the_lowest_isomer_listed_kj_per_mol": 173}

**C9H13N3S**

{"isomer": "c1nc2c([nH]1)[C@@H]1NCCC[C@H]1SC2", "delta_h_relative_to_the_lowest_isomer_listed_kj_per_mol": 0}
{"isomer": "c1nc2c([nH]1)[C@@H]1NCCC[C@@H]1SC2", "delta_h_relative_to_the_lowest_isomer_listed_kj_per_mol": 1}

**C11H20N2O**

{"isomer": "NC[C@@H]1CC[C@@H](C2CC2)C[C@H]1C(N)=O", "delta_h_relative_to_the_lowest_isomer_listed_kj_per_mol": 0}
{"isomer": "NC[C@@H]1CC[C@H](C2CC2)C[C@@H]1C(N)=O", "delta_h_relative_to_the_lowest_isomer_listed_kj_per_mol": 10}
{"isomer": "NC[C@@H]1CC[C@@H](C2CC2)C[C@@H]1C(N)=O", "delta_h_relative_to_the_lowest_isomer_listed_kj_per_mol": 11}
{"isomer": "NC[C@@H]1CC[C@H](C2CC2)C[C@H]1C(N)=O", "delta_h_relative_to_the_lowest_isomer_listed_kj_per_mol": 8}